Reaction enthalpies from bond strengths (calculated, gas phase, 298.15 K, bond dissociation enthalpies in kJ/mol, ±2 kJ/mol)

CC1CC(C(N)=O)OC1=O + chloromethane (CCl) → ethane (CC) + NC(=O)C1CC(Cl)C(=O)O1: ΔH 16 kJ/mol
  broken: C-C in CC1CC(C(N)=O)OC1=O 356, C-Cl in chloromethane (CCl) 350
  formed: C-C in ethane (CC) 377, C-Cl in NC(=O)C1CC(Cl)C(=O)O1 313

CC1CC(C=O)OC1=O + water (O) → formic acid (O=CO) + CC1CCOC1=O: ΔH -35 kJ/mol
  broken: C-C in CC1CC(C=O)OC1=O 333, O-H in water (O) 496
  formed: C-O in formic acid (O=CO) 457, C-H in CC1CCOC1=O 407

CC1CC(c2ccccc2)C(=O)O1 + chlorine (ClCl) → hydrogen chloride (Cl) + CC1CC(c2ccccc2Cl)C(=O)O1: ΔH -125 kJ/mol
  broken: H-C in CC1CC(c2ccccc2)C(=O)O1 469, Cl-Cl in chlorine (ClCl) 242
  formed: H-Cl in hydrogen chloride (Cl) 431, C-Cl in CC1CC(c2ccccc2Cl)C(=O)O1 405

CCC1CC(C(=O)O)OC1=O + water (O) → O=C(O)O + CCC1CCOC1=O: ΔH -10 kJ/mol
  broken: C-C in CCC1CC(C(=O)O)OC1=O 365, O-H in water (O) 496
  formed: C-O in O=C(O)O 465, C-H in CCC1CCOC1=O 406

CCC1CC(C(=O)OC)C(=O)O1 + chloromethane (CCl) → COC(=O)C1CC(C(C)C)OC1=O + hydrogen chloride (Cl): ΔH -38 kJ/mol
  broken: C-H in CCC1CC(C(=O)OC)C(=O)O1 418, C-Cl in chloromethane (CCl) 350
  formed: C-C in COC(=O)C1CC(C(C)C)OC1=O 375, H-Cl in hydrogen chloride (Cl) 431